# Geometry and vibrations, calculated (gas phase, Å, at the energy minimum)

## O=S(=O)(c1ccccc1)c1cccnn1, C10H8N2O2S

23
O=S(=O)(c1ccccc1)c1cccnn1 C10H8N2O2S
C 0.1390 0.7298 -1.1408
C -1.9493 1.6934 -1.8025
H 0.8487 -0.9476 -2.2685
C -0.8510 1.6884 -0.9515
N 0.7545 -1.6607 0.7701
C 0.4106 -2.2876 2.9477
S 1.5296 0.7175 -0.0688
C 0.0578 -0.2220 -2.1526
H 1.3061 0.9668 2.8068
C 0.7204 -1.0256 3.4496
C 1.0567 -0.0484 2.5379
H 0.1339 -3.1004 3.6038
C -2.0459 0.7467 -2.8175
H -1.1280 -0.9366 -3.7861
C -1.0471 -0.2070 -2.9937
H -0.7431 2.4211 -0.1648
H -2.7230 2.4368 -1.6774
C 1.0595 -0.4462 1.2050
N 0.4195 -2.5986 1.6512
O 2.6460 0.1672 -0.7695
H -2.9016 0.7548 -3.4776
H 0.6891 -0.8317 4.5113
O 1.6179 1.9896 0.5877

Frequencies (harmonic, cm-1): 31, 38, 54, 138, 172, 197, 248, 300, 316, 332, 369, 406, 425, 462, 504, 578, 612, 621, 632, 698, 727, 755, 763, 780, 824, 861, 950, 975, 996, 1015, 1015, 1020, 1026, 1045, 1062, 1089, 1099, 1112, 1150, 1173, 1177, 1196, 1202, 1226, 1328, 1347, 1385, 1409, 1455, 1481, 1516, 1596, 1606, 1632, 1636, 3188, 3198, 3200, 3208, 3213, 3215, 3223, 3227
Zero-point energy: 105.0 kcal/mol
Entropy at 298.15 K (vibrations below 60 cm^-1 counted as 60): 459.3 J/(mol K)
Rotational constants (GHz): 0.972, 0.408, 0.365

## O=S(=O)(c1ccccc1)c1ccnc(CCCc2cncnn2)n1, C16H15N5O2S

39
O=S(=O)(c1ccccc1)c1ccnc(CCCc2cncnn2)n1 C16H15N5O2S
C -1.4102 -1.7266 0.5500
N -0.5571 -3.6937 -0.2674
C -2.1459 -1.0409 1.6643
C 2.0254 0.4499 0.2988
H 0.1888 3.4578 -0.1436
N 1.0797 0.6989 1.2001
H 0.4608 -3.5645 -2.0340
H 2.9103 -2.6306 1.2436
H -1.0808 0.0147 -0.7002
C -0.1162 2.9040 -1.0190
C -1.7283 2.3347 -2.7171
H -0.6310 0.9588 2.9580
H -2.3626 -0.0099 1.3766
S 2.3500 1.7660 -0.8721
C -1.3849 -1.0736 2.9952
C 0.4348 1.2750 -2.7408
C -0.8284 1.4454 -3.2956
C -0.2493 -0.0528 3.0891
H -2.0878 -0.8684 3.8026
H -1.1084 0.8828 -4.1741
O 2.6894 2.9347 -0.1225
H 0.1979 -0.1211 4.0820
C -1.3745 3.0647 -1.5837
H -2.7090 2.4643 -3.1529
C -0.0924 -2.9985 -1.2980
C 0.8360 -0.2765 2.0787
H -3.0984 -1.5555 1.7926
H -0.9918 -2.0780 3.1520
C -0.9231 -1.0514 -0.5756
C 0.7727 2.0080 -1.6083
H -2.0760 3.7600 -1.1457
N -1.2316 -3.0399 0.6762
N 1.4729 -1.4562 2.1227
H 3.4808 -0.8991 -0.5306
H 1.1474 0.5858 -3.1684
O 3.2435 1.2210 -1.8501
C 2.4091 -1.6718 1.2048
N -0.2468 -1.6869 -1.5175
C 2.7350 -0.7309 0.2302

Frequencies (harmonic, cm-1): 23, 33, 43, 52, 55, 63, 70, 93, 138, 156, 183, 185, 232, 244, 256, 288, 303, 317, 350, 376, 384, 406, 408, 442, 457, 475, 509, 550, 580, 601, 608, 620, 643, 663, 699, 706, 746, 772, 784, 794, 814, 852, 862, 868, 884, 898, 931, 950, 981, 996, 1002, 1006, 1013, 1014, 1015, 1044, 1046, 1047, 1066, 1084, 1099, 1102, 1112, 1141, 1162, 1173, 1177, 1197, 1203, 1220, 1234, 1244, 1270, 1297, 1306, 1328, 1346, 1359, 1379, 1384, 1387, 1410, 1434, 1446, 1461, 1480, 1482, 1487, 1497, 1514, 1553, 1593, 1610, 1611, 1630, 1635, 3043, 3052, 3059, 3096, 3104, 3118, 3158, 3180, 3188, 3201, 3205, 3209, 3220, 3223, 3234
Zero-point energy: 187.2 kcal/mol
Entropy at 298.15 K (vibrations below 60 cm^-1 counted as 60): 617.6 J/(mol K)
Rotational constants (GHz): 0.333, 0.215, 0.189

## O=S(=O)(c1ccccc1)c1cnncn1, C9H7N3O2S

22
O=S(=O)(c1ccccc1)c1cnncn1 C9H7N3O2S
C 1.1348 2.6943 0.1958
H -1.3223 0.3232 2.0272
C -0.0402 -1.8050 -0.5459
N -1.6182 -3.2392 -1.5671
H -0.2015 4.2691 0.7700
H -1.3252 -3.2190 0.4763
C -1.0195 -2.7906 -0.4660
H -1.7799 2.7700 1.9374
C -0.6545 0.9976 1.5110
C 1.3925 1.3303 0.2367
O 2.1906 -1.4582 0.7442
C 0.4914 0.5007 0.8968
C -0.3182 -1.7808 -2.7540
S 0.7943 -1.2261 0.9334
C -0.0075 3.2065 0.8044
N 0.3281 -1.2794 -1.6971
O 0.0769 -1.8075 2.0277
H 1.8248 3.3564 -0.3063
C -0.8996 2.3639 1.4613
N -1.2598 -2.7219 -2.7383
H 2.2736 0.9052 -0.2205
H -0.0606 -1.3894 -3.7271

Frequencies (harmonic, cm-1): 30, 37, 51, 131, 170, 192, 237, 286, 315, 337, 351, 406, 423, 462, 511, 581, 609, 621, 664, 699, 733, 765, 798, 802, 863, 938, 953, 988, 998, 1004, 1015, 1018, 1045, 1062, 1100, 1106, 1110, 1173, 1178, 1198, 1215, 1269, 1319, 1329, 1347, 1393, 1465, 1482, 1515, 1544, 1582, 1632, 1635, 3190, 3201, 3208, 3216, 3216, 3222, 3228
Zero-point energy: 97.5 kcal/mol
Entropy at 298.15 K (vibrations below 60 cm^-1 counted as 60): 459.6 J/(mol K)
Rotational constants (GHz): 0.978, 0.403, 0.363